# Heats of reaction (computed, isolated molecules, 298.15 K, ±0.03 eV)

reaction,type,ΔH (eV),ΔG (eV)
CS(=O)(=O)c1ccco1 (2-methylsulfonylfuran) + ClCl (chlorine) -> O=S(=O)(CCl)c1ccco1 + Cl (hydrogen chloride),chlorination of a saturated carbon,-0.989,-0.966